Conformers of Cc1cccc(C(=O)OO)c1 (computed, gas phase, atoms numbered as in the SMILES, hydrogens last, ±0.4 kJ/mol):

conformer: shape | relative energy (kJ/mol)
1: C5-C6-C7-O8 179°; C6-C7-O9-O10 -180°; C7-O9-O10-H18 0°; hydrogen bond O10-H···O8 1.82 Å | 0.0
2: C5-C6-C7-O8 1°; C6-C7-O9-O10 180°; C7-O9-O10-H18 0°; hydrogen bond O10-H···O8 1.82 Å | 0.1